Relaxed molecules: computed positions (Å); atoms in the order of the SMILES, hydrogens last

N#CCCC(=O)/C=C/c1ccc(C(F)(F)F)cc1

atom x y z
N1 -1.942 -2.117 -6.609
C2 -2.059 -2.237 -5.466
C3 -2.179 -2.360 -4.014
C4 -1.279 -1.358 -3.302
C5 -1.379 -1.488 -1.799
O6 -2.106 -2.314 -1.282
C7 -0.541 -0.553 -1.013
C8 -0.545 -0.603 0.327
C9 0.224 0.242 1.239
C10 1.048 1.285 0.796
C11 1.759 2.052 1.700
C12 1.658 1.788 3.066
C13 2.450 2.636 4.016
F14 3.766 2.538 3.777
F15 2.252 2.291 5.291
F16 2.135 3.932 3.899
C17 0.845 0.764 3.525
C18 0.131 -0.003 2.610
H19 -3.218 -2.206 -3.728
H20 -1.922 -3.376 -3.720
H21 -1.537 -0.334 -3.581
H22 -0.235 -1.496 -3.592
H23 0.067 0.154 -1.563
H24 -1.182 -1.353 0.783
H25 1.133 1.500 -0.260
H26 2.393 2.855 1.351
H27 0.768 0.564 4.583
H28 -0.504 -0.803 2.963

CN(/C=C/c1ccc([N+](=O)[O-])cc1)CBr

atom x y z
C1 -3.302 1.532 0.391
N2 -2.651 0.567 1.253
C3 -1.392 0.114 0.898
C4 -0.749 0.392 -0.248
C5 0.549 -0.167 -0.615
C6 1.112 -1.281 0.025
C7 2.358 -1.762 -0.338
C8 3.045 -1.132 -1.365
N9 4.361 -1.640 -1.758
O10 4.926 -1.094 -2.694
O11 4.817 -2.583 -1.125
C12 2.517 -0.041 -2.037
C13 1.272 0.432 -1.655
C14 -2.940 0.647 2.619
Br15 -2.149 2.268 3.521
H16 -4.303 1.720 0.773
H17 -2.752 2.475 0.360
H18 -3.379 1.126 -0.615
H19 -0.942 -0.528 1.645
H20 -1.180 1.093 -0.951
H21 0.565 -1.794 0.803
H22 2.798 -2.618 0.149
H23 3.079 0.419 -2.835
H24 0.851 1.287 -2.166
H25 -4.001 0.750 2.801
H26 -2.511 -0.183 3.167

Nc1ccc(/C=C\[C@H](Br)C=O)cc1

atom x y z
N1 3.925 -1.000 0.792
C2 2.624 -0.508 0.742
C3 1.897 -0.294 1.916
C4 0.627 0.255 1.864
C5 0.024 0.591 0.647
C6 -1.329 1.156 0.657
C7 -2.313 0.978 -0.240
C8 -2.253 0.075 -1.405
Br9 -1.919 1.063 -3.093
C10 -3.549 -0.652 -1.695
O11 -4.558 -0.495 -1.058
C12 0.770 0.398 -0.520
C13 2.047 -0.143 -0.476
H14 4.239 -1.448 -0.052
H15 4.135 -1.551 1.607
H16 2.337 -0.551 2.871
H17 0.082 0.416 2.785
H18 -1.566 1.772 1.518
H19 -3.263 1.471 -0.085
H20 -1.430 -0.635 -1.356
H21 -3.506 -1.340 -2.554
H22 0.369 0.709 -1.476
H23 2.610 -0.265 -1.392

C=C(C)CCCCC(C)=O

atom x y z
C1 0.612 -1.219 3.134
C2 -0.307 -1.064 2.178
C3 -1.382 -0.021 2.271
C4 -0.313 -1.928 0.946
C5 -0.252 -1.129 -0.357
C6 1.002 -0.271 -0.459
C7 1.041 0.564 -1.727
C8 0.040 1.702 -1.744
C9 -0.120 2.425 -3.055
O10 -0.586 2.024 -0.758
H11 1.390 -1.965 3.047
H12 0.605 -0.606 4.024
H13 -1.267 0.729 1.487
H14 -2.368 -0.472 2.144
H15 -1.355 0.483 3.235
H16 0.529 -2.623 0.991
H17 -1.226 -2.530 0.943
H18 -0.286 -1.825 -1.200
H19 -1.134 -0.492 -0.438
H20 1.882 -0.917 -0.425
H21 1.062 0.391 0.405
H22 0.877 -0.051 -2.617
H23 2.025 1.023 -1.865
H24 -0.773 3.283 -2.934
H25 -0.546 1.743 -3.794
H26 0.851 2.742 -3.435

C=C[C@H](C[C@@H](C=C)C(=O)OC)OC(C)=O

atom x y z
C1 0.362 -2.731 2.387
C2 0.163 -1.589 1.735
C3 -0.478 -1.525 0.386
C4 0.498 -1.213 -0.746
C5 1.352 0.046 -0.545
C6 2.268 0.236 -1.721
C7 3.595 0.178 -1.639
C8 0.468 1.270 -0.419
O9 -0.260 1.681 -1.288
O10 0.606 1.857 0.778
C11 -0.235 2.999 0.977
O12 -1.479 -0.484 0.467
C13 -2.472 -0.553 -0.447
C14 -3.357 0.653 -0.363
O15 -2.597 -1.461 -1.226
H16 0.035 -3.677 1.974
H17 0.855 -2.753 3.349
H18 0.482 -0.645 2.163
H19 -0.979 -2.465 0.161
H20 -0.067 -1.122 -1.674
H21 1.171 -2.064 -0.852
H22 1.947 -0.046 0.362
H23 1.781 0.420 -2.672
H24 4.093 0.003 -0.695
H25 4.215 0.303 -2.515
H26 0.035 3.394 1.949
H27 -1.279 2.697 0.964
H28 -0.063 3.736 0.198
H29 -2.820 1.488 -0.810
H30 -3.572 0.896 0.674
H31 -4.272 0.468 -0.914

C=C[C@H](OC(=O)CN(C)C)OC(F)(F)F

atom x y z
C1 3.201 -2.266 0.217
C2 2.130 -2.144 0.996
C3 0.784 -1.855 0.437
O4 0.315 -0.623 0.960
C5 -0.053 0.332 0.060
O6 0.091 0.227 -1.125
C7 -0.657 1.510 0.805
N8 -0.992 2.668 0.026
C9 -2.066 2.449 -0.929
C10 0.160 3.316 -0.574
O11 -0.096 -2.874 0.903
C12 -1.183 -3.107 0.145
F13 -1.899 -4.043 0.737
F14 -0.863 -3.529 -1.081
F15 -1.948 -2.022 -0.010
H16 3.126 -2.169 -0.857
H17 4.178 -2.463 0.634
H18 2.187 -2.235 2.073
H19 0.785 -1.812 -0.649
H20 0.047 1.784 1.593
H21 -1.550 1.131 1.307
H22 -2.913 1.993 -0.417
H23 -2.387 3.414 -1.319
H24 -1.776 1.808 -1.768
H25 -0.151 4.274 -0.989
H26 0.623 2.725 -1.372
H27 0.906 3.509 0.196

CC(C)CC[C@H](Br)N(C)C

atom x y z
C1 0.039 -2.622 1.577
C2 0.634 -1.417 0.859
C3 2.147 -1.387 1.038
C4 -0.029 -0.137 1.369
C5 0.463 1.158 0.719
C6 0.325 1.138 -0.787
Br7 1.094 2.969 -1.435
N8 -0.948 0.893 -1.288
C9 -2.011 1.759 -0.811
C10 -0.997 0.702 -2.726
H11 -1.043 -2.665 1.444
H12 0.242 -2.566 2.648
H13 0.464 -3.554 1.204
H14 0.409 -1.516 -0.206
H15 2.594 -2.324 0.706
H16 2.615 -0.581 0.473
H17 2.402 -1.250 2.091
H18 -1.108 -0.225 1.223
H19 0.141 -0.061 2.447
H20 1.513 1.330 0.948
H21 -0.077 2.012 1.127
H22 1.041 0.475 -1.262
H23 -2.961 1.377 -1.177
H24 -1.878 2.786 -1.168
H25 -2.041 1.765 0.274
H26 -0.834 1.646 -3.260
H27 -0.225 -0.004 -3.026
H28 -1.969 0.298 -3.001